# Tautomeric equilibria, calculated (isolated molecules, 298.15 K, ±1.7 kJ/mol)

| tautomer A | tautomer B | ΔH (A to B) (kJ/mol) | ΔG (A to B) (kJ/mol) |
| --- | --- | --- | --- |
| CC(C)(C)NC(=S)NCO | CC(C)(C)NC(S)=NCO | 48.0 | 46.8 |
| CC(C)(C)NC(=S)NCO | CC(C)(C)N=C(S)NCO | 53.5 | 53.1 |
| CC(C)NC(=S)NCC#N | CC(C)NC(S)=NCC#N | 36.0 | 37.3 |
| CC(C)NC(=S)NCC#N | CC(C)N=C(S)NCC#N | 43.3 | 43.2 |
| CC(C)NC(N)=S | CC(C)N=C(N)S | 46.6 | 45.7 |
| CC(C)NC(N)=S | CC(C)NC(=N)S | 46.3 | 45.1 |
| CCNC(=S)NC(=O)O | CCNC(=S)N=C(O)O | 52.3 | 53.9 |
| CCNC(=S)NC(=O)O | CCN=C(S)N=C(O)O | 88.7 | 89.1 |
| CCNC(=S)NC(=O)O | CCNC(S)=NC(=O)O | 54.5 | 52.7 |